# Electron affinities of radicals (calculated, gas phase, 298.15 K, machine-learned potential, ±0.019 eV)

radical	anion	electron affinity (eV)
C=CC=NB([O])O	C=CC=NB([O-])O	3.065